Conformers, calculated (isolated molecules, atoms numbered as in the SMILES, hydrogens last, machine-learned potential, ±0.4 kJ/mol)

CSCOc1cccc(F)c1:

conformer	shape	relative energy (kJ/mol)
1	C1-S2-C3-O4 -66°; S2-C3-O4-C5 -75°; C3-O4-C5-C6 -1°	0.0
2	C1-S2-C3-O4 68°; S2-C3-O4-C5 -177°; C3-O4-C5-C6 176°	4.4
3	C1-S2-C3-O4 -177°; S2-C3-O4-C5 -83°; C3-O4-C5-C6 -169°	13.6

CCSC(=O)CCC(C)=O:

conformer	shape	relative energy (kJ/mol)
1	C1-C2-S3-C4 80°; C2-S3-C4-O5 2°; S3-C4-C6-C7 168°; C4-C6-C7-C8 -65°; C6-C7-C8-C9 162°	0.0
2	C1-C2-S3-C4 80°; C2-S3-C4-O5 3°; S3-C4-C6-C7 178°; C4-C6-C7-C8 -66°; C6-C7-C8-C9 155°	0.0
3	C1-C2-S3-C4 -81°; C2-S3-C4-O5 -4°; S3-C4-C6-C7 173°; C4-C6-C7-C8 68°; C6-C7-C8-C9 -148°	0.1
4	C1-C2-S3-C4 -79°; C2-S3-C4-O5 -2°; S3-C4-C6-C7 166°; C4-C6-C7-C8 -66°; C6-C7-C8-C9 163°	0.4
5	C1-C2-S3-C4 80°; C2-S3-C4-O5 3°; S3-C4-C6-C7 -163°; C4-C6-C7-C8 66°; C6-C7-C8-C9 -165°	0.5

Nc1ccc(C[C@@H](O)[C@@H](O)C(F)(F)F)cc1:

conformer	shape	relative energy (kJ/mol)
1	H17-N1-C2-C3 156°; C4-C5-C6-C7 73°; C5-C6-C7-O8 -60°; C6-C7-O8-H24 81°; C6-C7-C9-O10 -67°	0.0
2	H17-N1-C2-C3 -157°; C4-C5-C6-C7 -90°; C5-C6-C7-O8 -61°; C6-C7-O8-H24 52°; C6-C7-C9-O10 57°	1.9
3	H17-N1-C2-C3 -157°; C4-C5-C6-C7 79°; C5-C6-C7-O8 60°; C6-C7-O8-H24 -52°; C6-C7-C9-O10 60°	3.4
4	H17-N1-C2-C3 -156°; C4-C5-C6-C7 -99°; C5-C6-C7-O8 64°; C6-C7-O8-H24 52°; C6-C7-C9-O10 -173°; hydrogen bond O10-H···O8 2.07 Å	5.5
5	H17-N1-C2-C3 26°; C4-C5-C6-C7 114°; C5-C6-C7-O8 173°; C6-C7-O8-H24 174°; C6-C7-C9-O10 177°	6.1

CSCNC(=O)c1ccccc1:

conformer	shape	relative energy (kJ/mol)
1	C1-S2-C3-N4 -67°; S2-C3-N4-C5 103°; C3-N4-C5-O6 5°; N4-C5-C7-C8 161°	0.0
2	C1-S2-C3-N4 64°; S2-C3-N4-C5 -105°; C3-N4-C5-O6 -9°; N4-C5-C7-C8 155°	0.6

Cc1ccc2nn(Cc3ncn[nH]3)nc2c1C=O:

conformer	shape	relative energy (kJ/mol)
1	N6-N7-C8-C9 57°; N7-C8-C9-N10 144°; C15-C16-C17-O18 180°; hydrogen bond N13-H···N6 2.30 Å	0.0
2	N6-N7-C8-C9 119°; N7-C8-C9-N10 -141°; C15-C16-C17-O18 178°	0.5

NN[C@@]1([N+](=O)[O-])CC[C@@H](Br)c2nocc21:

conformer	shape	relative energy (kJ/mol)
1	H16-N1-N2-C3 -90°; N1-N2-C3-N4 60°; N2-C3-N4-O5 -156°	0.0
2	H16-N1-N2-C3 -149°; N1-N2-C3-N4 -57°; N2-C3-N4-O5 -35°	6.6
3	H16-N1-N2-C3 82°; N1-N2-C3-N4 59°; N2-C3-N4-O5 -157°	15.6
4	H16-N1-N2-C3 -33°; N1-N2-C3-N4 169°; N2-C3-N4-O5 128°	22.8